Deprotonation enthalpies (computed, gas phase, 298.15 K, machine-learned potential, ±0.6 kcal/mol)

**COCNS(=O)(=O)c1cccc(C(F)(F)F)c1**

| ion formed | atom | deprotonation enthalpy (kcal/mol) |
| --- | --- | --- |
| COC[N-]S(=O)(=O)c1cccc(C(F)(F)F)c1 | N | 335.6 |

**C#CC1(S)CC(F)CO1**

| ion formed | atom | deprotonation enthalpy (kcal/mol) |
| --- | --- | --- |
| C#CC1([S-])CC(F)CO1 | S | 339.0 |
| [C-]#CC1(S)CC(F)CO1 | C | 367.0 |

**CC(=O)Oc1ccc2cc(Br)oc2c1**

| ion formed | atom | deprotonation enthalpy (kcal/mol) |
| --- | --- | --- |
| [CH2-]C(=O)Oc1ccc2cc(Br)oc2c1 | C | 358.5 |

**c1ccc(Cc2ccc[nH]2)cc1**

| ion formed | atom | deprotonation enthalpy (kcal/mol) |
| --- | --- | --- |
| c1ccc(Cc2ccc[n-]2)cc1 | N | 354.5 |

**CS(=O)(=O)NC(=S)Nc1ccc(C(F)(F)F)cc1**

| ion formed | atom | deprotonation enthalpy (kcal/mol) |
| --- | --- | --- |
| CS(=O)(=O)[N-]C(=S)Nc1ccc(C(F)(F)F)cc1 | N | 315.8 |
| CS(=O)(=O)NC(=S)[N-]c1ccc(C(F)(F)F)cc1 | N | 319.9 |
| [CH2-]S(=O)(=O)NC(=S)Nc1ccc(C(F)(F)F)cc1 | C | 340.3 |

**CC(C)(C)CC(=O)c1cccc(N)c1**

| ion formed | atom | deprotonation enthalpy (kcal/mol) |
| --- | --- | --- |
| CC(C)(C)[CH-]C(=O)c1cccc(N)c1 | C | 358.6 |
| CC(C)(C)CC(=O)c1cccc([NH-])c1 | N | 359.7 |

**CC(=O)NCN=CCBr**

| ion formed | atom | deprotonation enthalpy (kcal/mol) |
| --- | --- | --- |
| CC(=O)[N-]CN=CCBr | N | 352.8 |
| [CH2-]C(=O)NCN=CCBr | C | 367.7 |

**O=CCCC(Cl)CC(=O)O**

| ion formed | atom | deprotonation enthalpy (kcal/mol) |
| --- | --- | --- |
| O=CCCC(Cl)CC(=O)[O-] | O | 333.0 |
| O=C[CH-]CC(Cl)CC(=O)O | C | 351.7 |

**COC(Oc1ccc(NO)nn1)c1cnns1**

| ion formed | atom | deprotonation enthalpy (kcal/mol) |
| --- | --- | --- |
| COC(Oc1ccc([N-]O)nn1)c1cnns1 | N | 335.4 |
| COC(Oc1ccc(N[O-])nn1)c1cnns1 | O | 345.9 |